**Reaction enthalpies from bond strengths (calculated, isolated molecules, 298.15 K, bond dissociation enthalpies in kcal/mol, from a machine-learned potential, ±0.5 kcal/mol)**

CC(CCC=O)C(=O)O + CCl -> CCCC=O + CC(Cl)C(=O)O; broken C-C in CC(CCC=O)C(=O)O 81.9, C-Cl in CCl 83.6; formed C-C in CCCC=O 89.4, C-Cl in CC(Cl)C(=O)O 74.0; ΔH 165.5 - 163.4 = 2.1 kcal/mol